**Electron affinities of radicals (calculated, gas phase, 298.15 K, machine-learned potential, ±0.5 kcal/mol)**

radical: anion | electron affinity (kcal/mol)
[NH]C1CN(C=O)CCO1: [NH-]C1CN(C=O)CCO1 | 41.8
CCc1cccc([N]C(=O)CC(N)=O)c1: CCc1cccc([N-]C(=O)CC(N)=O)c1 | 72.4
CCc1cccc(NC(=O)[CH]C(N)=O)c1: CCc1cccc(NC(=O)[CH-]C(N)=O)c1 | 65.4
CCc1cccc(NC(=O)CC([NH])=O)c1: CCc1cccc(NC(=O)CC([NH-])=O)c1 | 85.8
O=CC=C[C](O)C=O: O=CC=C[C-](O)C=O | 59.0
[O]C(C=O)C=CC=O: O=CC=CC([O-])C=O | 70.9
[C]#CCSSCCC(=O)O: [C-]#CCSSCCC(=O)O | 80.6
C#CCSSC[CH]C(=O)O: C#CCSSC[CH-]C(=O)O | 53.0
C#CCSSCCC([O])=O: C#CCSSCCC(=O)[O-] | 88.2
[CH2]S(=O)(=O)c1cc(N)on1: [CH2-]S(=O)(=O)c1cc(N)on1 | 58.1
CS(=O)(=O)c1cc([NH])on1: CS(=O)(=O)c1cc([NH-])on1 | 64.3